# Conformers of C[C@H](CC(=O)O)OS(C)(=O)=O, calculated (gas phase, atoms numbered as in the SMILES, hydrogens last, ±0.4 kJ/mol)

| conformer | shape | energy above the lowest (kJ/mol) |
| --- | --- | --- |
| 1 | C1-C2-C3-C4 173°; C2-C3-C4-O5 -21°; C3-C4-O6-H18 178°; C1-C2-O7-S8 -89°; C2-O7-S8-C9 -91° | 0.0 |
| 2 | C1-C2-C3-C4 71°; C2-C3-C4-O5 9°; C3-C4-O6-H18 -178°; C1-C2-O7-S8 -140°; C2-O7-S8-C9 -176° | 7.9 |
| 3 | C1-C2-C3-C4 180°; C2-C3-C4-O5 107°; C3-C4-O6-H18 174°; C1-C2-O7-S8 -105°; C2-O7-S8-C9 -172° | 10.0 |
| 4 | C1-C2-C3-C4 63°; C2-C3-C4-O5 -130°; C3-C4-O6-H18 179°; C1-C2-O7-S8 -144°; C2-O7-S8-C9 179° | 11.8 |